# Calculated reaction enthalpies from bond strengths (isolated molecules, 298.15 K, bond dissociation enthalpies in kJ/mol, machine-learned potential, ±2 kJ/mol)

CC(=O)OC(=O)CN + bromine (BrBr) → NCC(=O)Br + CC(=O)OBr; broken C-O in CC(=O)OC(=O)CN 370.9, Br-Br in bromine (BrBr) 192.5; formed C-Br in NCC(=O)Br 291.7, O-Br in CC(=O)OBr 177.8; ΔH 563.4 - 469.5 = 93.9 kJ/mol